Enthalpies of isomers of C6H8F3NO (computed, gas phase, 298.15 K, from a machine-learned potential, ±0.9 kJ/mol)

isomer: ΔH relative to the lowest isomer listed (kJ/mol)
FC(F)(F)N1C[C@H]2CCO[C@H]21: 0
FC(F)(F)N1C[C@H]2CCO[C@@H]21: 147